Geometry, computed (isolated molecules, Å, at the energy minimum)

29
C9H16ClNOS
N 1.1804 1.9074 -0.4208
C -0.7751 0.5346 -1.0055
H -0.5225 -2.2193 -0.8447
C 0.8108 3.2157 -0.5346
H 2.1585 1.7198 -0.2791
H 1.5848 4.9483 -1.4892
C -0.0017 -1.3670 1.0657
C -1.7633 -0.5050 -0.4916
H -2.4682 -0.7786 -1.2760
O -0.3476 3.5739 -0.4185
C 0.2359 0.9234 0.0732
H -0.5198 -0.9569 1.9351
C 0.9664 -0.3278 0.5262
H 1.5436 -0.7354 -0.3052
C 1.9358 4.1834 -0.8034
H -0.4916 -4.2533 1.6265
H -0.3043 1.3469 0.9257
C -1.0297 -1.7464 0.0024
H -2.3458 -0.0835 0.3327
H -0.7236 -4.6395 -0.0991
Cl 2.1834 0.0673 1.7911
H 2.2050 4.6670 0.1348
C -1.2238 -4.3855 0.8337
H 0.5603 -2.2385 1.3984
H -0.2282 0.1413 -1.8674
H -1.8898 -5.2001 1.1075
S -2.2554 -2.9250 0.6218
H -1.2926 1.4362 -1.3261
H 2.8179 3.6967 -1.2134

Structure: CS[C@H]1CC[C@H](NC(C)=O)[C@@H](Cl)C1